Bond dissociation enthalpies, computed (isolated molecules, 298.15 K, ±0.02 eV)

CSC(F)CS(C)(=O)=O

bond: radicals formed | bond dissociation enthalpy (eV)
C-S: [CH2]C(F)SC + C[S](=O)=O | 3.093
C-S: C[S] + CS(=O)(=O)C[CH]F | 3.164
C-S: CSC(F)C[S](=O)=O + [CH3] (methyl radical) | 3.169
C-S: [CH3] (methyl radical) + CS(=O)(=O)CC(F)[S] | 3.275
C-C: CS[CH]F + [CH2]S(C)(=O)=O | 3.885
C-H: CS[C](F)CS(C)(=O)=O + [H] (hydrogen atom) | 4.115
C-H: [CH2]SC(F)CS(C)(=O)=O + [H] (hydrogen atom) | 4.162
C-H: CSC(F)[CH]S(C)(=O)=O + [H] (hydrogen atom) | 4.469
C-F: CS[CH]CS(C)(=O)=O + [F] (fluorine atom) | 4.517
C-H: [CH2]S(=O)(=O)CC(F)SC + [H] (hydrogen atom) | 4.561

CSCC(F)CC#N

C-S: C[S] + [CH2]C(F)CC#N | 3.213
C-S: [CH3] (methyl radical) + N#CCC(F)C[S] | 3.214
C-C: CSC[CH]F + [CH2]C#N | 3.601
C-C: [CH2]SC + N#CC[CH]F | 3.711
C-H: CS[CH]C(F)CC#N + [H] (hydrogen atom) | 4.033
C-H: [CH2]SCC(F)CC#N + [H] (hydrogen atom) | 4.109
C-H: CSCC(F)[CH]C#N + [H] (hydrogen atom) | 4.142
C-H: CSC[C](F)CC#N + [H] (hydrogen atom) | 4.249
C-F: CSC[CH]CC#N + [F] (fluorine atom) | 4.898
C-C: [CH2]C(F)CSC + [C]#N | 5.252

C[Si](C)(C)C(F)CC1CC1

C-C: C[Si](C)(C)[CH]F + [CH2]C1CC1 | 3.602
C-Si: C[Si](C)C + F[CH]CC1CC1 | 3.736
C-H: C[Si](C)(C)[C](F)CC1CC1 + [H] (hydrogen atom) | 4.016
C-Si: [CH3] (methyl radical) + C[Si](C)C(F)CC1CC1 | 4.025
C-H: C[Si](C)(C)C(F)[CH]C1CC1 + [H] (hydrogen atom) | 4.128
C-C: [CH2]C(F)[Si](C)(C)C + [CH]1CC1 | 4.202
C-H: [CH2][Si](C)(C)C(F)CC1CC1 + [H] (hydrogen atom) | 4.378
C-H: C[Si](C)(C)C(F)C[C]1CC1 + [H] (hydrogen atom) | 4.625
C-F: C[Si](C)(C)[CH]CC1CC1 + [F] (fluorine atom) | 4.672
C-H: C[Si](C)(C)C(F)CC1[CH]C1 + [H] (hydrogen atom) | 4.714

C[Si](C)(C)CC(F)c1ccccc1

C-C: [CH2][Si](C)(C)C + F[CH]c1ccccc1 | 3.410
C-H: C[Si](C)(C)C[C](F)c1ccccc1 + [H] (hydrogen atom) | 3.698
C-Si: [CH3] (methyl radical) + C[Si](C)CC(F)c1ccccc1 | 4.034
C-Si: C[Si](C)C + [CH2]C(F)c1ccccc1 | 4.051
C-H: C[Si](C)(C)[CH]C(F)c1ccccc1 + [H] (hydrogen atom) | 4.298
C-F: C[Si](C)(C)C[CH]c1ccccc1 + [F] (fluorine atom) | 4.360
C-H: [CH2][Si](C)(C)CC(F)c1ccccc1 + [H] (hydrogen atom) | 4.379
C-C: C[Si](C)(C)C[CH]F + [c]1ccccc1 (phenyl radical) | 4.454
C-H: C[Si](C)(C)CC(F)c1c[c]ccc1 + [H] (hydrogen atom) | 4.885
C-H: C[Si](C)(C)CC(F)c1[c]cccc1 + [H] (hydrogen atom) | 4.885
C-H: C[Si](C)(C)CC(F)c1cc[c]cc1 + [H] (hydrogen atom) | 4.896

Cc1ccc(C(C)F)cc1

C-C: Cc1ccc([CH]F)cc1 + [CH3] (methyl radical) | 3.475
C-H: C[C](F)c1ccc(C)cc1 + [H] (hydrogen atom) | 3.765
C-H: [CH2]c1ccc(C(C)F)cc1 + [H] (hydrogen atom) | 3.876
C-F: C[CH]c1ccc(C)cc1 + [F] (fluorine atom) | 4.422
C-C: Cc1cc[c]cc1 + C[CH]F | 4.468
C-H: [CH2]C(F)c1ccc(C)cc1 + [H] (hydrogen atom) | 4.482
C-C: [CH3] (methyl radical) + CC(F)c1cc[c]cc1 | 4.483
C-H: Cc1c[c]c(C(C)F)cc1 + [H] (hydrogen atom) | 4.870
C-H: Cc1[c]cc(C(C)F)cc1 + [H] (hydrogen atom) | 4.878

Cc1ccc(CC(F)OC(F)(F)F)cc1

C-C: [CH2]c1ccc(C)cc1 + F[CH]OC(F)(F)F | 3.668
C-H: [CH2]c1ccc(CC(F)OC(F)(F)F)cc1 + [H] (hydrogen atom) | 3.888
C-H: Cc1ccc([CH]C(F)OC(F)(F)F)cc1 + [H] (hydrogen atom) | 3.943
C-O: Cc1ccc(CC([O])F)cc1 + F[C](F)F | 4.360
C-H: Cc1ccc(C[C](F)OC(F)(F)F)cc1 + [H] (hydrogen atom) | 4.422
C-C: [CH3] (methyl radical) + FC(Cc1cc[c]cc1)OC(F)(F)F | 4.496
C-O: Cc1ccc(C[CH]F)cc1 + [O]C(F)(F)F | 4.552
C-C: Cc1cc[c]cc1 + [CH2]C(F)OC(F)(F)F | 4.602
C-H: Cc1c[c]c(CC(F)OC(F)(F)F)cc1 + [H] (hydrogen atom) | 4.875
C-H: Cc1[c]cc(CC(F)OC(F)(F)F)cc1 + [H] (hydrogen atom) | 4.886
C-F: Cc1ccc(C[CH]OC(F)(F)F)cc1 + [F] (fluorine atom) | 5.121
C-F: Cc1ccc(CC(F)O[C](F)F)cc1 + [F] (fluorine atom) | 5.559